Deprotonation enthalpies (calculated, isolated molecules, 298.15 K, ±1.9 kJ/mol):

C=CCC#CCCN:

| ion formed | atom | deprotonation enthalpy (kJ/mol) |
| --- | --- | --- |
| C=CCC#CCC[NH-] | N | 1643.6 |

C=CCC#CCN:

| ion formed | atom | deprotonation enthalpy (kJ/mol) |
| --- | --- | --- |
| C=CCC#CC[NH-] | N | 1638.8 |

C=CCC#CCNC(C)=O:

| ion formed | atom | deprotonation enthalpy (kJ/mol) |
| --- | --- | --- |
| C=CCC#CC[N-]C(C)=O | N | 1486.2 |
| C=CCC#CCNC([CH2-])=O | C | 1565.4 |

C=CCC#CCO:

| ion formed | atom | deprotonation enthalpy (kJ/mol) |
| --- | --- | --- |
| C=CCC#CC[O-] | O | 1553.0 |

C=CCC#CCS(C)=O:

| ion formed | atom | deprotonation enthalpy (kJ/mol) |
| --- | --- | --- |
| C=CCC#C[CH-]S(C)=O | C | 1501.5 |
| C=CCC#CCS([CH2-])=O | C | 1552.2 |

CC#CB(O)O:

| ion formed | atom | deprotonation enthalpy (kJ/mol) |
| --- | --- | --- |
| CC#CB([O-])O | O | 1489.3 |